**Calculated conformers (gas phase, atoms numbered as in the SMILES, hydrogens last, from a machine-learned potential, ±0.4 kJ/mol)**

CSc1nnc(C(=O)OCCS[C@@]2(CCO)CCCN2)c(Cl)n1:

conformer: shape, relative energy (kJ/mol)
- 1: C1-S2-C3-N4 -1°; N5-C6-C7-O8 131°; C6-C7-O9-C10 179°; C7-O9-C10-C11 76°; O9-C10-C11-S12 51°, 0.0
- 2: C1-S2-C3-N4 -180°; N5-C6-C7-O8 -57°; C6-C7-O9-C10 -179°; C7-O9-C10-C11 83°; O9-C10-C11-S12 -180°; hydrogen bond N20-H···O16 2.08 Å, 5.6
- 3: C1-S2-C3-N4 0°; N5-C6-C7-O8 -138°; C6-C7-O9-C10 -178°; C7-O9-C10-C11 -96°; O9-C10-C11-S12 172°; hydrogen bond O16-H···O8 2.15 Å, 8.0
- 4: C1-S2-C3-N4 180°; N5-C6-C7-O8 133°; C6-C7-O9-C10 178°; C7-O9-C10-C11 77°; O9-C10-C11-S12 56°; hydrogen bond O16-H···N20 2.02 Å, 9.2
- 5: C1-S2-C3-N4 1°; N5-C6-C7-O8 -130°; C6-C7-O9-C10 -179°; C7-O9-C10-C11 -80°; O9-C10-C11-S12 -60°, 11.3

C#CCCN(C=O)CC=C:

- 1: C2-C3-C4-N5 -62°; C3-C4-N5-C6 -79°; C4-N5-C6-O7 1°; C4-N5-C8-C9 76°; N5-C8-C9-C10 8°, 0.0
- 2: C2-C3-C4-N5 -177°; C3-C4-N5-C6 -84°; C4-N5-C6-O7 0°; C4-N5-C8-C9 77°; N5-C8-C9-C10 9°, 3.8
- 3: C2-C3-C4-N5 -179°; C3-C4-N5-C6 -79°; C4-N5-C6-O7 1°; C4-N5-C8-C9 -64°; N5-C8-C9-C10 120°, 3.9
- 4: C2-C3-C4-N5 59°; C3-C4-N5-C6 -99°; C4-N5-C6-O7 174°; C4-N5-C8-C9 -87°; N5-C8-C9-C10 129°, 4.4
- 5: C2-C3-C4-N5 62°; C3-C4-N5-C6 -100°; C4-N5-C6-O7 178°; C4-N5-C8-C9 80°; N5-C8-C9-C10 9°, 5.4